**Conformers (calculated, gas phase, atoms numbered as in the SMILES, hydrogens last, ±0.4 kJ/mol)**

O=C(O)C1(SCc2ccnnc2)CNCNC1

conformer	shape	energy above the lowest (kJ/mol)
1	O1-C2-O3-H18 4°; O1-C2-C4-S5 -113°; C2-C4-S5-C6 60°; C4-S5-C6-C7 -72°; S5-C6-C7-C8 131°; C2 on C4 axial; S5 on C4 equatorial	0.0
2	O1-C2-O3-H18 3°; O1-C2-C4-S5 -91°; C2-C4-S5-C6 68°; C4-S5-C6-C7 -167°; S5-C6-C7-C8 -94°; C2 on C4 axial; S5 on C4 equatorial	2.3
3	O1-C2-O3-H18 -3°; O1-C2-C4-S5 100°; C2-C4-S5-C6 -39°; C4-S5-C6-C7 87°; S5-C6-C7-C8 49°; C2 on C4 equatorial; S5 on C4 axial	6.9
4	O1-C2-O3-H18 -1°; O1-C2-C4-S5 90°; C2-C4-S5-C6 -46°; C4-S5-C6-C7 -73°; S5-C6-C7-C8 121°; C2 on C4 equatorial; S5 on C4 axial	7.4
5	O1-C2-O3-H18 170°; O1-C2-C4-S5 -144°; C2-C4-S5-C6 68°; C4-S5-C6-C7 -72°; S5-C6-C7-C8 104°; C2 on C4 axial; S5 on C4 equatorial; hydrogen bond N14-H···O1 2.28 Å	7.7

CCOc1cccc(C[C@@]23CO[C@@H]2[C@@H](C)CCN3C(F)F)c1

conformer	shape	energy above the lowest (kJ/mol)
1	C1-C2-O3-C4 84°; C2-O3-C4-C5 176°; C7-C8-C9-C10 98°; C8-C9-C10-C11 -160°; C17-N18-C19-F20 -55°	0.0
2	C1-C2-O3-C4 84°; C2-O3-C4-C5 176°; C7-C8-C9-C10 90°; C8-C9-C10-C11 -162°; C17-N18-C19-F20 62°	1.2
3	C1-C2-O3-C4 76°; C2-O3-C4-C5 7°; C7-C8-C9-C10 101°; C8-C9-C10-C11 -159°; C17-N18-C19-F20 -58°	5.9
4	C1-C2-O3-C4 -179°; C2-O3-C4-C5 0°; C7-C8-C9-C10 99°; C8-C9-C10-C11 76°; C17-N18-C19-F20 -48°	12.5
5	C1-C2-O3-C4 78°; C2-O3-C4-C5 6°; C7-C8-C9-C10 89°; C8-C9-C10-C11 -168°; C17-N18-C19-F20 167°	13.3

CCOc1cccc(C[C@@]23CO[C@H]2[C@@H](C)CCN3C(F)F)c1

conformer	shape	energy above the lowest (kJ/mol)
1	C1-C2-O3-C4 78°; C2-O3-C4-C5 -176°; C7-C8-C9-C10 80°; C8-C9-C10-C11 76°; C17-N18-C19-F20 58°	0.0
2	C1-C2-O3-C4 -180°; C2-O3-C4-C5 0°; C7-C8-C9-C10 -102°; C8-C9-C10-C11 69°; C17-N18-C19-F20 -75°; C9 on C10 axial; C11 on C10 equatorial; O12 on C13 equatorial; C15 on C14 axial; C19 on N18 axial	4.2
3	C1-C2-O3-C4 179°; C2-O3-C4-C5 -179°; C7-C8-C9-C10 88°; C8-C9-C10-C11 53°; C17-N18-C19-F20 40°; C9 on C10 axial; C11 on C10 equatorial; O12 on C13 equatorial; C15 on C14 axial; C19 on N18 equatorial	5.2
4	C1-C2-O3-C4 80°; C2-O3-C4-C5 2°; C7-C8-C9-C10 74°; C8-C9-C10-C11 66°; C17-N18-C19-F20 -75°; C9 on C10 axial; C11 on C10 equatorial; O12 on C13 equatorial; C15 on C14 axial; C19 on N18 axial	9.7
5	C1-C2-O3-C4 180°; C2-O3-C4-C5 179°; C7-C8-C9-C10 124°; C8-C9-C10-C11 -177°; C17-N18-C19-F20 61°	11.6

CCOc1cccc(C[C@@]23CO[C@H]2[C@H](C)CCN3C(F)F)c1

conformer	shape	energy above the lowest (kJ/mol)
1	C1-C2-O3-C4 179°; C2-O3-C4-C5 2°; C7-C8-C9-C10 79°; C8-C9-C10-C11 76°; C17-N18-C19-F20 59°	0.0
2	C1-C2-O3-C4 79°; C2-O3-C4-C5 3°; C7-C8-C9-C10 80°; C8-C9-C10-C11 76°; C17-N18-C19-F20 58°	4.9
3	C1-C2-O3-C4 -179°; C2-O3-C4-C5 -2°; C7-C8-C9-C10 -65°; C8-C9-C10-C11 91°; C17-N18-C19-F20 179°; C9 on C10 axial; C11 on C10 equatorial; O12 on C13 equatorial; C15 on C14 equatorial; C19 on N18 equatorial	5.0
4	C1-C2-O3-C4 78°; C2-O3-C4-C5 -176°; C7-C8-C9-C10 90°; C8-C9-C10-C11 67°; C17-N18-C19-F20 -80°; C9 on C10 axial; C11 on C10 equatorial; O12 on C13 equatorial; C15 on C14 equatorial; C19 on N18 equatorial	7.5

Cc1ccc(C[C@@H](O)[C@@H](O)[S@@](C)=O)cc1

conformer	shape	energy above the lowest (kJ/mol)
1	C4-C5-C6-C7 110°; C5-C6-C7-O8 176°; C6-C7-O8-H24 70°; C6-C7-C9-O10 -176°; C7-C9-O10-H26 33°; hydrogen bond O8-H···O13 1.91 Å; hydrogen bond O10-H···O8 2.09 Å	0.0
2	C4-C5-C6-C7 108°; C5-C6-C7-O8 175°; C6-C7-O8-H24 69°; C6-C7-C9-O10 -175°; C7-C9-O10-H26 33°; hydrogen bond O8-H···O13 1.91 Å; hydrogen bond O10-H···O8 2.09 Å	0.0
3	C4-C5-C6-C7 -94°; C5-C6-C7-O8 62°; C6-C7-O8-H24 -56°; C6-C7-C9-O10 56°; C7-C9-O10-H26 90°; hydrogen bond O10-H···O13 1.89 Å	5.7
4	C4-C5-C6-C7 81°; C5-C6-C7-O8 60°; C6-C7-O8-H24 -53°; C6-C7-C9-O10 61°; C7-C9-O10-H26 151°; hydrogen bond O10-H···O13 1.94 Å	6.0
5	C4-C5-C6-C7 89°; C5-C6-C7-O8 67°; C6-C7-O8-H24 67°; C6-C7-C9-O10 -174°; C7-C9-O10-H26 32°; hydrogen bond O8-H···O13 1.92 Å; hydrogen bond O10-H···O8 2.07 Å	6.5

Cc1ccc(C[C@@H](O)[C@@H](O)[S@](C)=O)cc1

conformer	shape	energy above the lowest (kJ/mol)
1	C4-C5-C6-C7 -97°; C5-C6-C7-O8 61°; C6-C7-O8-H24 -46°; C6-C7-C9-O10 69°; C7-C9-O10-H26 156°; hydrogen bond O10-H···O13 1.92 Å	0.0
2	C4-C5-C6-C7 -116°; C5-C6-C7-O8 -77°; C6-C7-O8-H24 176°; C6-C7-C9-O10 49°; C7-C9-O10-H26 -81°; hydrogen bond O8-H···O13 1.91 Å	8.7
3	C4-C5-C6-C7 102°; C5-C6-C7-O8 173°; C6-C7-O8-H24 48°; C6-C7-C9-O10 176°; C7-C9-O10-H26 39°; hydrogen bond O10-H···O8 2.23 Å	10.1
4	C4-C5-C6-C7 116°; C5-C6-C7-O8 160°; C6-C7-O8-H24 177°; C6-C7-C9-O10 46°; C7-C9-O10-H26 25°; hydrogen bond O8-H···O13 1.91 Å	10.1
5	C4-C5-C6-C7 -80°; C5-C6-C7-O8 70°; C6-C7-O8-H24 175°; C6-C7-C9-O10 -172°; C7-C9-O10-H26 166°; hydrogen bond O10-H···O13 2.02 Å	10.3